**Computed electron affinities of radicals (gas phase, 298.15 K, machine-learned potential, ±1.9 kJ/mol)**

radical: anion, electron affinity (kJ/mol)
N#C[CH]COB(O)O: N#C[CH-]COB(O)O, 218
N#CCCOB([O])O: N#CCCOB([O-])O, 368
[NH]S(=O)(=O)c1nnco1: [NH-]S(=O)(=O)c1nnco1, 390
C[C](C=O)N=O: C[C-](C=O)N=O, 234